Computed enthalpies of isomers (gas phase, 298.15 K, machine-learned potential, ±0.2 kcal/mol)

**C8H12O**

isomer,relative enthalpy (kcal/mol)
CO/C=C/C=C/C1CC1,0.0
CO/C=C/C=C\C1CC1,0.9
CO/C=C\C=C\C1CC1,1.3
CO/C=C\C=C/C1CC1,2.6

**C9H10O2**

isomer,relative enthalpy (kcal/mol)
C#C/C=C\[C@H]1C[C@@H]1OC(C)=O,0.0
C#C/C=C/[C@H]1C[C@H]1OC(C)=O,0.2
C#C/C=C\[C@H]1C[C@H]1OC(C)=O,0.3
C#C/C=C/[C@H]1C[C@@H]1OC(C)=O,0.8